## Enthalpies of homolysis of COC(=O)C1CCCC1C(=O)O (computed, isolated molecules, 298.15 K, from a machine-learned potential, ±0.5 kcal/mol)

{"bond": "C-O", "radicals_formed": "methyl radical, [CH3] + [O]C(=O)C1CCCC1C(=O)O", "enthalpy_of_homolysis_kcal_per_mol": 87.4}
{"bond": "C-H", "radicals_formed": "COC(=O)[C]1CCCC1C(=O)O + hydrogen atom, [H]", "enthalpy_of_homolysis_kcal_per_mol": 87.8}
{"bond": "C-C", "radicals_formed": "COC(=O)C1[CH]CCC1 + O=[C]O", "enthalpy_of_homolysis_kcal_per_mol": 89.9}
{"bond": "C-H", "radicals_formed": "COC(=O)C1CCC[C]1C(=O)O + hydrogen atom, [H]", "enthalpy_of_homolysis_kcal_per_mol": 90.3}
{"bond": "C-C", "radicals_formed": "CO[C]=O + O=C(O)C1[CH]CCC1", "enthalpy_of_homolysis_kcal_per_mol": 91.2}
{"bond": "C-H", "radicals_formed": "COC(=O)C1CC[CH]C1C(=O)O + hydrogen atom, [H]", "enthalpy_of_homolysis_kcal_per_mol": 97.2}
{"bond": "C-H", "radicals_formed": "COC(=O)C1[CH]CCC1C(=O)O + hydrogen atom, [H]", "enthalpy_of_homolysis_kcal_per_mol": 97.5}
{"bond": "C-H", "radicals_formed": "COC(=O)C1C[CH]CC1C(=O)O + hydrogen atom, [H]", "enthalpy_of_homolysis_kcal_per_mol": 98.1}
{"bond": "C-H", "radicals_formed": "[CH2]OC(=O)C1CCCC1C(=O)O + hydrogen atom, [H]", "enthalpy_of_homolysis_kcal_per_mol": 99.5}
{"bond": "C-O", "radicals_formed": "methoxy radical, C[O] + O=[C]C1CCCC1C(=O)O", "enthalpy_of_homolysis_kcal_per_mol": 100.4}
{"bond": "O-H", "radicals_formed": "COC(=O)C1CCCC1C([O])=O + hydrogen atom, [H]", "enthalpy_of_homolysis_kcal_per_mol": 109.2}
{"bond": "C-O", "radicals_formed": "COC(=O)C1CCCC1[C]=O + hydroxyl radical, [OH]", "enthalpy_of_homolysis_kcal_per_mol": 109.3}